Acidities of COC(=O)Cc1ccco1, computed (isolated molecules, 298.15 K, ±0.02 eV)

| ion formed | atom | deprotonation enthalpy (eV) |
| --- | --- | --- |
| COC(=O)[CH-]c1ccco1 | C | 15.271 |